Conformers (computed, gas phase, atoms numbered as in the SMILES, hydrogens last, ±0.4 kJ/mol)

CSc1ccnc(C(C)C)c1:

conformer: shape | relative energy (kJ/mol)
1: C1-S2-C3-C4 1°; N6-C7-C8-C9 62° | 0.00
2: C1-S2-C3-C4 180°; N6-C7-C8-C9 57° | 0.13
3: C1-S2-C3-C4 180°; N6-C7-C8-C9 -102° | 3.45
4: C1-S2-C3-C4 -1°; N6-C7-C8-C9 108° | 3.85

N/C=N/C(=O)Cc1ccco1:

1: H12-N1-C2-N3 179°; C2-N3-C4-O5 -8°; N3-C4-C6-C7 -180°; C4-C6-C7-C8 -1° | 0.00
2: H12-N1-C2-N3 -3°; C2-N3-C4-O5 24°; N3-C4-C6-C7 52°; C4-C6-C7-C8 -119° | 0.06
3: H12-N1-C2-N3 1°; C2-N3-C4-O5 -20°; N3-C4-C6-C7 -84°; C4-C6-C7-C8 -32° | 3.38

N/C=N\C(=O)Cc1ccco1:

1: H12-N1-C2-N3 179°; C2-N3-C4-O5 2°; N3-C4-C6-C7 172°; C4-C6-C7-C8 106°; hydrogen bond N1-H···O5 1.88 Å | 0.00
2: H12-N1-C2-N3 -179°; C2-N3-C4-O5 -5°; N3-C4-C6-C7 -59°; C4-C6-C7-C8 118°; hydrogen bond N1-H···O5 1.88 Å | 1.48
3: H12-N1-C2-N3 1°; C2-N3-C4-O5 -3°; N3-C4-C6-C7 -66°; C4-C6-C7-C8 109°; hydrogen bond N1-H···O5 1.88 Å | 1.60
4: H12-N1-C2-N3 179°; C2-N3-C4-O5 3°; N3-C4-C6-C7 73°; C4-C6-C7-C8 -97°; hydrogen bond N1-H···O5 1.88 Å | 2.05

CC(C)(C)[C@@H]1C[C@@H](CO)CC[C@@H]1O:

1: C1-C2-C5-C6 -75°; C6-C7-C8-O9 -175°; C7-C8-O9-H29 61°; C11-C12-O13-H35 53°; C2 on C5 equatorial; C8 on C7 axial; O13 on C12 axial | 0.00
2: C1-C2-C5-C6 46°; C6-C7-C8-O9 -57°; C7-C8-O9-H29 -61°; C11-C12-O13-H35 56°; C2 on C5 equatorial; C8 on C7 axial; O13 on C12 axial | 0.44
3: C1-C2-C5-C6 167°; C6-C7-C8-O9 -60°; C7-C8-O9-H29 67°; C11-C12-O13-H35 168°; C2 on C5 equatorial; C8 on C7 axial; O13 on C12 axial | 5.20
4: C1-C2-C5-C6 -73°; C6-C7-C8-O9 -171°; C7-C8-O9-H29 -71°; C11-C12-O13-H35 -63°; C2 on C5 equatorial; C8 on C7 axial; O13 on C12 axial | 5.37
5: C1-C2-C5-C6 -73°; C6-C7-C8-O9 67°; C7-C8-O9-H29 180°; C11-C12-O13-H35 -61°; C2 on C5 equatorial; C8 on C7 axial; O13 on C12 axial | 9.38